# Geometry (computed, gas phase, Å, at the energy minimum)

27
C11H15F
H 1.870 0.265 0.268
C -2.318 0.926 1.192
F -0.319 -2.140 -2.175
C -2.270 0.981 -0.202
H -2.830 2.057 2.947
H 3.449 1.140 -1.471
C 0.330 -1.645 -1.040
C -0.672 -0.849 1.122
H 2.145 -1.591 -2.142
C -3.243 1.820 1.968
H -1.526 -0.060 2.923
H 4.323 0.616 -0.034
H -3.422 2.754 1.438
H 4.301 -0.400 -1.474
C 1.573 -0.911 -1.506
H -1.409 0.198 -2.004
H -2.897 1.692 -0.726
C -1.505 0.001 1.843
H -4.209 1.338 2.125
C -0.622 -0.780 -0.266
C 3.702 0.274 -0.861
H 1.261 -0.068 -2.128
H 2.719 -1.266 0.276
C 2.444 -0.419 -0.359
H -0.054 -1.567 1.646
H 0.611 -2.512 -0.438
C -1.430 0.145 -0.924

Structure: CCC[C@H](F)c1ccc(C)cc1

22
C9H7Cl2F3O
C -0.063 1.567 1.237
H -0.027 0.813 2.022
C -0.352 -2.629 -1.566
H -0.290 2.540 1.669
F 2.416 0.753 2.187
H -1.170 -1.253 1.404
C -0.303 -1.491 -2.356
H -1.115 1.956 -0.584
F 2.206 2.884 2.072
H -0.067 -1.572 -3.406
Cl -0.029 -4.173 -2.277
H -0.695 -3.455 0.381
F 3.336 1.834 0.566
O 1.191 1.622 0.545
C -0.914 -1.314 0.354
C -0.658 -2.554 -0.212
Cl -2.689 1.279 1.013
C 2.265 1.770 1.332
C -0.561 -0.255 -1.773
C -1.096 1.194 0.192
H -0.519 0.639 -2.381
C -0.865 -0.156 -0.420

Structure: FC(F)(F)OC[C@H](Cl)c1ccc(Cl)cc1

26
C9H14OS2
H 1.981 1.535 -1.020
O -0.798 0.980 0.085
S 0.440 -1.555 2.569
C -0.845 -1.438 0.201
C 0.121 2.074 -0.012
H -0.052 2.717 0.850
C -0.110 -0.344 -1.805
C -1.136 -1.430 1.685
S -2.324 -1.551 -0.861
H 0.649 0.796 2.271
H 2.207 1.971 0.672
C -1.581 -0.518 -2.175
H 0.466 -1.224 -2.096
H -2.089 0.443 -2.188
H 2.023 -0.682 -0.021
C 1.276 0.013 0.362
C 1.199 -0.065 1.891
H -1.712 -1.010 -3.134
H -0.211 -2.300 -0.009
H -0.083 2.651 -0.916
H 2.205 -0.024 2.309
C 1.539 1.470 -0.028
H 0.317 0.526 -2.303
C -0.092 -0.206 -0.283
H -1.719 -2.301 1.979
H -1.670 -0.528 1.976

Structure: C1C[C@H]2CSC[C@H]3SCC[C@]23O1

26
C9H14OS2
H 2.491 0.488 -1.269
H 1.371 -1.501 -1.700
H 1.633 1.295 -2.587
C 1.507 0.672 -1.705
C -0.075 0.478 -0.037
H 1.788 -0.245 0.802
C 0.764 -0.643 -1.986
S 0.777 1.257 2.385
H -1.292 -0.097 -1.666
C -0.567 2.208 1.600
H -0.784 -1.196 2.149
C 0.764 -0.072 1.134
H -0.139 3.071 1.097
C 0.217 -1.357 1.746
H -1.758 1.808 -0.175
H 0.853 -1.680 2.568
H -1.260 2.538 2.369
H -1.144 -2.586 -1.406
H -1.894 0.579 1.095
C -0.984 -1.898 -0.577
O 0.698 1.408 -0.788
C -0.481 -0.558 -1.095
H 0.495 -0.747 -3.035
S 0.169 -2.706 0.550
H -1.939 -1.777 -0.062
C -1.209 1.264 0.593

Structure: C1C[C@H]2CSC[C@@H]3SCC[C@]23O1